Isomers, calculated (gas phase, 298.15 K)

C13H25NOS2Si (±0.012 eV)

isomer,relative enthalpy (eV)
C#C[C@H](CO[C@@]1(CN)C[C@H](S)CCS1)[Si](C)(C)C,0.000
C#C[C@H](CO[C@]1(CN)C[C@@H](S)CCS1)[Si](C)(C)C,0.076
C#C[C@H](CO[C@]1(CN)C[C@H](S)CCS1)[Si](C)(C)C,0.129
C#C[C@H](CO[C@@]1(CN)C[C@@H](S)CCS1)[Si](C)(C)C,0.171

C10H15NO3 (±0.03 eV)

isomer,relative enthalpy (eV)
CC(=O)CC[C@H](C)OC(=O)CCC#N,0.000
C#CCC[C@H](C)OC(=O)CNC(C)=O,1.190
CO/C(Cc1ccco1)=N/CCCO,1.760
COCC/N=C(\Cc1ccco1)OC,2.239
COCC/C(=N\Cc1ccco1)OC,2.285
CC(=O)C/C=N\OC(=O)CC1CCC1,2.595

C12H11NO (±0.01 eV)

isomer,relative enthalpy (eV)
N#C/C=C\[C@H]1C[C@H]1Oc1ccccc1,0.000
N#C/C=C\[C@H]1C[C@@H]1Oc1ccccc1,0.032
N#C/C=C/[C@H]1C[C@@H]1Oc1ccccc1,0.039
N#C/C=C/[C@H]1C[C@H]1Oc1ccccc1,0.048

C9H18Si (±0.02 eV)

isomer,relative enthalpy (eV)
C=C(C)[C@@H]1CC[C@@H]([SiH3])CC1,0.000
[SiH3][C@H]1CC[C@H](C2CCC2)C1,0.505
CC(C)(C)/C=C/[C@H]1C[C@@H]1[SiH3],0.920

C13H11N3O2S (±0.04 eV)

isomer,relative enthalpy (eV)
O=S(=O)(Nc1cccc2ccccc12)c1c[nH]cn1,0.000
O=S(=O)(Nc1ccncc1)c1[nH]cc2ccccc12,0.482
Cn1cc(S(=O)(=O)c2ccc3ccccc3c2)nn1,1.321

C15H19NO2 (±0.012 eV)

isomer,relative enthalpy (eV)
C=C[C@H](CC(C)=O)N/C=C/c1ccc(OC)cc1,0.000
C=C[C@H](CC(C)=O)N/C=C\c1ccc(OC)cc1,0.056

C13H10N2 (±0.03 eV)

isomer,relative enthalpy (eV)
c1ccc(-c2ccc3nc[nH]c3c2)cc1,0.000
N#Cc1ncccc1Cc1ccccc1,0.817
N#Cc1cc(Cc2ccccc2)ccn1,0.826
N#Cc1ccc(Cc2ccccc2)cn1,0.845
C1=C(c2ccncc2)[C@H]1c1ccncc1,3.008

C9H7F3O4 (±0.03 eV)

isomer,relative enthalpy (eV)
O=C(Cc1ccco1)OC(=O)CC(F)(F)F,0.000
O=C(CCC(=O)c1ccco1)OC(F)(F)F,0.079
O=C(COC(F)(F)F)C(=O)Cc1ccco1,1.095